**Geometry, computed (gas phase, Å, at the energy minimum)**

38
C12H22O3S
O 0.352 0.902 -2.895
H 1.011 -1.356 1.408
C -1.280 1.122 2.235
H 3.107 -2.097 -3.122
C 1.441 -0.371 -1.155
S 2.419 -1.852 -0.857
H -2.398 -0.445 -0.043
H -1.009 1.437 4.367
C -0.662 -0.277 2.185
C -0.896 0.817 -2.238
C -2.171 0.620 -0.134
H -0.251 -0.506 3.171
H -0.311 1.706 -0.398
H -1.438 -0.073 -2.591
C -1.810 1.444 3.628
H 4.255 -2.731 -1.914
C -0.763 0.762 -0.724
H 1.212 0.373 1.392
H -0.480 1.834 2.011
H -3.332 0.939 1.631
C -2.396 1.314 1.206
H -1.436 -1.029 2.002
H -2.542 2.384 1.043
H -1.459 1.700 -2.535
C 0.489 -0.425 1.191
C 3.600 -1.903 -2.175
H 4.165 -0.975 -2.193
H -0.373 -1.330 -0.562
O 1.552 -2.987 -1.007
O 3.173 -1.681 0.352
H 2.027 -0.129 -3.236
H -2.286 2.425 3.651
C 1.122 -0.247 -2.646
H -2.554 0.705 3.930
H 2.076 0.463 -0.847
C 0.152 -0.403 -0.305
H 0.591 -1.147 -2.982
H -2.898 1.017 -0.848
SMILES: C[C@@H]1CC[C@@H]2COC[C@H](S(C)(=O)=O)[C@H]2CC1

56
C19H33NOSSi
O 4.433 1.415 3.727
H 0.917 3.207 -0.642
H -0.826 3.414 -0.812
N 3.671 2.093 2.774
C -1.055 -1.769 -2.651
C 1.181 0.630 0.718
H -2.316 2.027 -3.066
C -1.688 -0.866 -1.592
H 1.437 0.966 4.917
H 2.292 0.710 -2.115
H 0.501 -2.568 2.871
H 1.391 -0.078 -3.406
C 0.351 -0.488 0.066
Si -0.112 1.405 -2.090
C 0.893 -1.823 2.178
C 3.605 0.913 4.652
H 1.047 -1.046 -0.575
C 2.322 1.223 4.363
H -0.015 0.894 2.500
C -0.165 -1.495 1.121
H 1.206 -0.961 2.762
H 0.730 3.229 2.977
H 1.857 1.612 -3.564
H -3.248 -1.107 -0.145
S -2.408 -2.860 -3.215
C 0.425 1.508 1.710
H -1.571 0.772 -4.055
C 0.084 3.113 -1.335
H 1.779 3.191 1.566
H 4.072 0.363 5.451
H -2.682 -3.023 0.927
C -1.366 1.663 -3.462
H 0.245 3.833 -2.141
C -0.758 0.107 -0.834
H 1.609 1.270 -0.055
H -1.433 0.672 -0.175
H -0.685 -1.203 -3.504
C 1.507 0.857 -2.857
H -1.029 -1.049 1.629
C -2.060 -2.907 0.036
C 2.424 1.978 3.158
H -2.369 -0.215 -2.151
H 0.061 -3.030 -0.363
H -2.169 -3.834 -0.533
C 1.326 2.573 2.341
H -0.403 2.015 1.214
H -4.245 -1.592 -2.274
C -2.654 -1.756 -0.794
H -0.984 2.429 -4.140
H -0.443 -3.624 1.187
C -3.551 -2.336 -1.886
H -0.240 -2.371 -2.257
H 1.783 -2.248 1.706
C -0.606 -2.813 0.474
H -4.112 -3.207 -1.552
H 2.044 0.188 1.219
SMILES: C[C@@H]1CC[C@@H]2CSC[C@@H]2[C@H]([Si](C)(C)C)[C@H]1CCCc1ccon1

56
C19H33NOSSi
H 1.615 1.809 -0.228
H -1.763 1.799 -2.070
H -3.534 -0.038 -0.699
C 0.697 1.664 -4.230
C -0.374 -2.098 -2.282
C 1.678 -1.182 2.651
O 1.536 1.845 -3.202
H 0.387 1.391 2.526
C 1.033 -0.259 -3.252
C -3.447 0.518 0.233
H -0.322 -0.087 -5.048
C -1.013 -2.716 1.589
C -1.487 2.373 -1.185
Si -1.805 1.412 0.398
H -1.938 -2.602 1.023
C 1.001 -1.687 -2.820
C 1.471 -2.334 1.668
C -0.440 0.205 0.943
H -2.889 3.260 1.619
H -1.161 3.277 1.959
H 0.983 -0.661 -0.396
H 0.671 2.986 0.709
H -0.445 2.672 -1.297
H -1.112 -0.205 -1.649
S 2.821 2.638 1.710
C 2.898 1.080 2.661
C -0.912 -1.174 -1.187
H 2.480 -0.123 0.981
N 1.744 0.613 -2.581
H -0.313 -3.129 -1.932
H 2.520 -1.437 3.298
H -2.097 3.280 -1.183
C 0.746 0.970 1.579
H -0.959 -0.256 1.794
H 1.453 -3.280 2.217
H 1.771 -1.828 -2.061
H 2.552 1.248 3.682
H -1.119 -2.149 2.514
H 3.927 0.728 2.689
H 1.263 -2.324 -3.666
H 2.353 -2.370 1.021
H -4.263 1.243 0.263
C 0.333 0.365 -4.326
H -0.920 -3.766 1.866
H 0.453 2.545 -4.797
H -1.878 -1.560 -0.856
C -2.022 2.625 1.813
C 1.976 0.123 1.922
C 1.335 2.127 0.777
H -2.204 2.101 2.753
H -1.092 -2.100 -3.106
H 0.812 -1.058 3.309
H 0.372 -3.055 0.026
H -3.599 -0.181 1.058
C 0.014 -0.954 0.016
C 0.216 -2.284 0.787
SMILES: C[C@@H]1CC[C@@H]2CSC[C@H]2[C@@H]([Si](C)(C)C)[C@@H]1CCCc1ccon1

37
C14H20O2S
H -0.512 3.177 -0.041
C -0.558 -0.913 -0.452
S -0.903 -3.804 1.239
H 2.511 1.983 -0.400
H 1.233 -0.161 0.529
C -0.216 2.221 0.395
H -1.260 -0.416 -1.129
H 1.483 3.276 1.225
H 2.319 3.833 -1.814
H -2.297 -1.347 0.703
C -0.637 -2.105 1.803
C 0.455 1.430 -0.737
H 1.280 1.661 1.898
C -1.503 1.560 0.907
O 1.508 3.444 -1.485
H -0.225 1.464 -1.597
H 2.124 1.552 -2.072
C -1.269 -1.036 0.909
C 0.134 -2.607 -2.361
H -0.384 0.355 2.294
H 1.403 -0.436 -1.183
C 1.754 2.076 -1.186
H 0.455 -4.654 -3.193
H 0.347 -1.926 -3.168
C -0.291 -2.271 -1.028
H -2.186 1.380 0.072
H -2.106 0.177 2.445
H -2.001 2.288 1.551
H 0.437 -1.934 1.897
C 0.744 2.541 1.540
C -0.433 -3.465 -0.395
H -1.076 -2.065 2.800
C 0.715 -0.047 -0.428
C 0.201 -3.956 -2.418
C -1.304 0.272 1.710
O -0.139 -4.507 -1.214
H 0.199 2.960 2.387
SMILES: C[C@@H]1CC[C@@H]2CSc3occc3[C@@H]2C[C@@H]1CO

37
C14H20O2S
C -1.016 0.338 0.196
H -1.226 -1.505 -0.877
C 2.287 0.871 -1.814
H -2.676 -1.241 1.760
H 0.541 -0.346 -1.866
H 0.686 -0.543 2.249
C 1.207 0.057 -1.096
C -0.496 3.398 0.100
C -0.180 -2.033 0.900
C -1.224 -1.178 0.167
C 1.909 -1.098 -0.365
H -0.699 -1.399 2.913
H -0.995 3.364 1.054
H 0.691 -2.773 -0.901
C 0.387 0.909 -0.105
C 0.219 2.332 -0.552
C 0.659 2.868 -1.718
H -0.650 -3.009 1.040
C -2.626 -1.453 0.687
O 0.284 4.167 -1.850
C 0.186 -1.509 2.285
H 0.856 -2.208 2.786
C -0.429 4.468 -0.725
H -1.330 0.725 1.171
S 1.648 2.137 -2.939
H 1.682 -3.024 0.519
H -3.838 -2.980 0.743
C 1.041 -2.294 0.018
H 2.946 1.356 -1.092
H 2.889 0.214 -2.441
H 0.957 0.928 0.829
H 2.403 -0.690 0.522
O -2.947 -2.815 0.431
H -0.814 5.469 -0.672
H 2.709 -1.478 -1.006
H -3.335 -0.792 0.179
H -1.708 0.769 -0.531
SMILES: C[C@@H]1CC[C@@H]2CSc3occc3[C@H]2C[C@@H]1CO

48
C13H27N5O2S
N 0.205 0.093 1.012
H -0.980 0.043 -5.100
H 0.954 0.679 5.180
H 1.109 -1.080 -3.197
N 1.425 -1.195 -5.235
H -2.756 -1.438 -4.017
H -1.635 -3.293 -2.770
N 0.818 1.715 3.335
C 0.504 -1.136 -4.104
H -1.269 -0.686 2.248
N -1.200 -2.393 -2.909
C -0.455 0.055 -4.138
C -0.491 1.160 3.010
C 0.634 -1.130 3.145
C 2.812 1.649 4.722
H -2.214 0.805 -3.152
H 2.455 -1.059 4.298
O -2.281 2.119 -1.125
C -2.210 -1.355 -3.065
C -0.292 -0.214 2.363
H 1.195 0.293 1.072
C 1.567 0.901 4.289
H -0.889 3.025 1.939
S -1.743 0.915 -0.564
H 0.706 2.655 3.695
H 3.395 1.053 5.423
H 0.872 -2.008 2.544
O -2.648 -0.005 0.071
C -1.498 -0.006 -3.025
C -1.109 1.961 1.871
H 2.555 2.589 5.212
H 3.432 1.874 3.854
H 0.099 0.992 -4.072
H 2.566 -0.206 2.767
C -0.465 1.329 0.614
H 2.034 -0.387 -5.231
N -0.835 0.189 -1.724
H 0.209 1.999 0.087
H 0.394 -3.271 -3.942
H 0.089 -1.482 4.023
C 1.902 -0.419 3.609
H -0.828 -2.552 -5.004
C -0.291 -2.432 -4.048
H 0.906 -1.157 -6.104
H -1.153 1.096 3.884
H -2.924 -1.422 -2.246
H -0.482 -0.693 -1.357
H -2.191 1.833 1.858
SMILES: C[C@@H]1CC[C@@H]2N[C@@H](S(=O)(=O)N[C@@H]3CNC[C@@H](N)C3)C[C@@H]2N1